## Computed reaction enthalpies from bond strengths (isolated molecules, 298.15 K, bond dissociation enthalpies in kJ/mol, ±2 kJ/mol)

CC(=O)C(C#N)CCN + N -> N#CC(N)CCN + CC=O: ΔH 62.6 kJ/mol
  broken: C-C in CC(=O)C(C#N)CCN 319.8, N-H in N 448.6
  formed: C-N in N#CC(N)CCN 332.9, C-H in CC=O 372.9